## Bond dissociation enthalpies, computed (isolated molecules, 298.15 K, some bonds left out, ±0.5 kcal/mol)

### Nc1cc([N+](=O)[O-])n[nH]1

bond	radicals formed	bond dissociation enthalpy (kcal/mol)
C-N	amino radical ([NH2]) + O=[N+]([O-])c1c[c][nH]n1	110.3
N-H	[NH]c1cc([N+](=O)[O-])n[nH]1 + hydrogen atom ([H])	86.9
C-H	Nc1[c]c([N+](=O)[O-])n[nH]1 + hydrogen atom ([H])	123.1
N-H	NC1=CC([N+](=O)[O-])=N[N]1 + hydrogen atom ([H])	92.4
C-N	Nc1c[c]n[nH]1 + O=[N+][O-]	74.2

### COc1ccnc(C(C)=O)c1

bond	radicals formed	bond dissociation enthalpy (kcal/mol)
C-O	methyl radical ([CH3]) + CC(=O)c1cc([O])ccn1	74.1
C-O	methoxy radical (C[O]) + CC(=O)c1c[c]ccn1	103.9
C-C	COc1c[c]ncc1 + acetyl radical (C[C]=O)	94.4
C-C	COc1ccnc([C]=O)c1 + methyl radical ([CH3])	88.9
C-H	[CH2]Oc1ccnc(C(C)=O)c1 + hydrogen atom ([H])	99.0
C-H	COc1[c]cnc(C(C)=O)c1 + hydrogen atom ([H])	114.4
C-H	COc1c[c]nc(C(C)=O)c1 + hydrogen atom ([H])	108.2
C-H	[CH2]C(=O)c1cc(OC)ccn1 + hydrogen atom ([H])	95.6
C-H	COc1[c]c(C(C)=O)ncc1 + hydrogen atom ([H])	115.0

### CN=C=O

bond	radicals formed	bond dissociation enthalpy (kcal/mol)
C-N	methyl radical ([CH3]) + [N]=C=O	90.5
C-H	[CH2]N=C=O + hydrogen atom ([H])	94.3

### CCOC(CO)N(C)c1scc(C(N)=O)c1C=NO

bond	radicals formed	bond dissociation enthalpy (kcal/mol)
C-C	methyl radical ([CH3]) + [CH2]OC(CO)N(C)c1scc(C(N)=O)c1C=NO	88.2
C-O	ethyl radical ([CH2]C) + CN(c1scc(C(N)=O)c1C=NO)C([O])CO	86.4
C-O	CC[O] + CN([CH]CO)c1scc(C(N)=O)c1C=NO	82.2
C-C	CCO[CH]N(C)c1scc(C(N)=O)c1C=NO + [CH2]O	82.7
C-O	[CH2]C(OCC)N(C)c1scc(C(N)=O)c1C=NO + hydroxyl radical ([OH])	95.6
C-N	CCO[CH]CO + C[N]c1scc(C(N)=O)c1C=NO	59.3
C-N	CCOC(CO)[N]c1scc(C(N)=O)c1C=NO + methyl radical ([CH3])	57.7
C-N	CCOC(CO)[N]C + NC(=O)c1cs[c]c1C=NO	98.5
C-C	CCOC(CO)N(C)c1sc[c]c1C=NO + N[C]=O	101.2
C-N	CCOC(CO)N(C)c1scc([C]=O)c1C=NO + amino radical ([NH2])	97.8
C-C	CCOC(CO)N(C)c1[c]c(C(N)=O)cs1 + [CH]=NO	111.2
N-O	CCOC(CO)N(C)c1scc(C(N)=O)c1C=[N] + hydroxyl radical ([OH])	61.2
C-H	[CH2]COC(CO)N(C)c1scc(C(N)=O)c1C=NO + hydrogen atom ([H])	102.6
C-H	C[CH]OC(CO)N(C)c1scc(C(N)=O)c1C=NO + hydrogen atom ([H])	96.0
C-H	CCO[C](CO)N(C)c1scc(C(N)=O)c1C=NO + hydrogen atom ([H])	91.6
C-H	CCOC([CH]O)N(C)c1scc(C(N)=O)c1C=NO + hydrogen atom ([H])	94.3
O-H	CCOC(C[O])N(C)c1scc(C(N)=O)c1C=NO + hydrogen atom ([H])	107.7
C-H	[CH2]N(c1scc(C(N)=O)c1C=NO)C(CO)OCC + hydrogen atom ([H])	92.1
C-H	CCOC(CO)N(C)c1s[c]c(C(N)=O)c1C=NO + hydrogen atom ([H])	114.1
N-H	CCOC(CO)N(C)c1scc(C([NH])=O)c1C=NO + hydrogen atom ([H])	110.6
O-H	CCOC(CO)N(C)c1scc(C(N)=O)c1C=N[O] + hydrogen atom ([H])	82.2

### C=CSC(C=C)c1ccc(C)cc1

bond	radicals formed	bond dissociation enthalpy (kcal/mol)
C-S	vinyl radical ([CH]=C) + C=CC([S])c1ccc(C)cc1	86.0
C-S	C=C[S] + C=C[CH]c1ccc(C)cc1	46.0
C-C	C=CS[CH]c1ccc(C)cc1 + vinyl radical ([CH]=C)	84.0
C-C	C=C[CH]SC=C + Cc1cc[c]cc1	84.6
C-C	C=CSC(C=C)c1cc[c]cc1 + methyl radical ([CH3])	103.5
C-H	[CH]=CSC(C=C)c1ccc(C)cc1 + hydrogen atom ([H])	111.2
C-H	C=[C]SC(C=C)c1ccc(C)cc1 + hydrogen atom ([H])	103.7
C-H	C=CS[C](C=C)c1ccc(C)cc1 + hydrogen atom ([H])	77.4
C-H	C=[C]C(SC=C)c1ccc(C)cc1 + hydrogen atom ([H])	107.1
C-H	[CH]=CC(SC=C)c1ccc(C)cc1 + hydrogen atom ([H])	111.7
C-H	C=CSC(C=C)c1[c]cc(C)cc1 + hydrogen atom ([H])	112.5
C-H	C=CSC(C=C)c1c[c]c(C)cc1 + hydrogen atom ([H])	112.4
C-H	[CH2]c1ccc(C(C=C)SC=C)cc1 + hydrogen atom ([H])	89.4

### O=C1C(CO)CCC1C1CC1

bond	radicals formed	bond dissociation enthalpy (kcal/mol)
C-C	O=C1[CH]CCC1C1CC1 + [CH2]O	80.2
C-O	[CH2]C1CCC(C2CC2)C1=O + hydroxyl radical ([OH])	96.1
C-C	O=C1[CH]CCC1CO + [CH]1CC1	89.3
C-H	O=C1[C](CO)CCC1C1CC1 + hydrogen atom ([H])	89.0
C-H	O=C1C([CH]O)CCC1C1CC1 + hydrogen atom ([H])	93.8
O-H	[O]CC1CCC(C2CC2)C1=O + hydrogen atom ([H])	106.8
C-H	O=C1C(CO)[CH]CC1C1CC1 + hydrogen atom ([H])	99.3
C-H	O=C1C(CO)C[CH]C1C1CC1 + hydrogen atom ([H])	98.8
C-H	O=C1[C](C2CC2)CCC1CO + hydrogen atom ([H])	83.1
C-H	O=C1C(CO)CCC1[C]1CC1 + hydrogen atom ([H])	105.2
C-H	O=C1C(CO)CCC1C1[CH]C1 + hydrogen atom ([H])	109.0

### CS(=O)(=O)CC=NCC1CC1

bond	radicals formed	bond dissociation enthalpy (kcal/mol)
C-S	methyl radical ([CH3]) + O=[S](=O)CC=NCC1CC1	73.8
C-S	C[S](=O)=O + [CH2]C=NCC1CC1	62.1
C-C	[CH2]S(C)(=O)=O + [CH]=NCC1CC1	94.1
C-N	CS(=O)(=O)CC=[N] + [CH2]C1CC1	75.6
C-C	[CH2]N=CCS(C)(=O)=O + [CH]1CC1	87.5
C-H	[CH2]S(=O)(=O)CC=NCC1CC1 + hydrogen atom ([H])	104.6
C-H	CS(=O)(=O)[CH]C=NCC1CC1 + hydrogen atom ([H])	93.6
C-H	CS(=O)(=O)C[C]=NCC1CC1 + hydrogen atom ([H])	99.4
C-H	CS(=O)(=O)CC=N[CH]C1CC1 + hydrogen atom ([H])	83.3
C-H	CS(=O)(=O)CC=NC[C]1CC1 + hydrogen atom ([H])	107.6
C-H	CS(=O)(=O)CC=NCC1[CH]C1 + hydrogen atom ([H])	109.0

### C#CCC(Br)CO

bond	radicals formed	bond dissociation enthalpy (kcal/mol)
C-C	[C]#C + [CH2]C(Br)CO	122.4
C-C	C#C[CH2] + OC[CH]Br	79.5
C-Br	C#CC[CH]CO + bromine atom ([Br])	72.9
C-C	C#CC[CH]Br + [CH2]O	88.5
C-O	C#CCC([CH2])Br + hydroxyl radical ([OH])	93.7
C-H	[C]#CCC(Br)CO + hydrogen atom ([H])	133.5
C-H	C#C[CH]C(Br)CO + hydrogen atom ([H])	88.6
C-H	C#CC[C](Br)CO + hydrogen atom ([H])	99.8
C-H	C#CCC(Br)[CH]O + hydrogen atom ([H])	94.0
O-H	C#CCC(Br)C[O] + hydrogen atom ([H])	106.8